**Enthalpies of isomers (calculated, isolated molecules, 298.15 K, ±1.2 kJ/mol)**

C9H14O3:

isomer: relative enthalpy (kJ/mol)
CC(C)(C)/C=C\C(=O)OCC=O: 22
CC(C)(C)/C=C/C(=O)OCC=O: 0

C15H23BFN2O3P:

CC(=O)Nc1cc(F)cc(CC[C@]2(B(O)O)CC[C@H]2P(C)C)n1: 3
CC(=O)Nc1cc(F)cc(CC[C@]2(B(O)O)CC[C@@H]2P(C)C)n1: 0